Conformers, calculated (isolated molecules, atoms numbered as in the SMILES, hydrogens last, machine-learned potential, ±0.4 kJ/mol)

**COc1cccc2c(/C(C)=N/[C@H]3C[C@H](N)C[C@@H]3CCO)cccc12**

| conformer | shape | ΔE (kJ/mol) |
| --- | --- | --- |
| 1 | C1-O2-C3-C4 0°; C7-C8-C9-C10 -64°; C9-N11-C12-C13 80°; C13-C14-N15-H38 -65°; C16-C17-C18-C19 153°; hydrogen bond O20-H···N11 1.91 Å | 0.0 |
| 2 | C1-O2-C3-C4 -90°; C7-C8-C9-C10 -96°; C9-N11-C12-C13 139°; C13-C14-N15-H38 176°; C16-C17-C18-C19 -47°; hydrogen bond O20-H···N15 1.95 Å | 10.6 |
| 3 | C1-O2-C3-C4 1°; C7-C8-C9-C10 -58°; C9-N11-C12-C13 101°; C13-C14-N15-H38 -170°; C16-C17-C18-C19 71° | 11.4 |
| 4 | C1-O2-C3-C4 1°; C7-C8-C9-C10 57°; C9-N11-C12-C13 108°; C13-C14-N15-H38 64°; C16-C17-C18-C19 175° | 14.2 |
| 5 | C1-O2-C3-C4 0°; C7-C8-C9-C10 58°; C9-N11-C12-C13 128°; C13-C14-N15-H38 -64°; C16-C17-C18-C19 64° | 15.2 |

**COc1cccc2c(/C(C)=N/[C@H]3C[C@@H](N)C[C@H]3CCO)cccc12**

| conformer | shape | ΔE (kJ/mol) |
| --- | --- | --- |
| 1 | C1-O2-C3-C4 0°; C7-C8-C9-C10 -59°; C9-N11-C12-C13 104°; C13-C14-N15-H38 65°; C16-C17-C18-C19 176° | 0.0 |
| 2 | C1-O2-C3-C4 0°; C7-C8-C9-C10 132°; C9-N11-C12-C13 99°; C13-C14-N15-H38 -169°; C16-C17-C18-C19 -51°; hydrogen bond O20-H···N15 2.01 Å | 2.9 |
| 3 | C1-O2-C3-C4 0°; C7-C8-C9-C10 54°; C9-N11-C12-C13 153°; C13-C14-N15-H38 -176°; C16-C17-C18-C19 -179° | 5.2 |
| 4 | C1-O2-C3-C4 0°; C7-C8-C9-C10 -59°; C9-N11-C12-C13 107°; C13-C14-N15-H38 -61°; C16-C17-C18-C19 -77° | 5.5 |
| 5 | C1-O2-C3-C4 1°; C7-C8-C9-C10 139°; C9-N11-C12-C13 81°; C13-C14-N15-H38 -65°; C16-C17-C18-C19 179° | 6.7 |

**COc1cccc2c(/C(C)=N/[C@H]3C[C@@H](N)C[C@@H]3CCO)cccc12**

| conformer | shape | ΔE (kJ/mol) |
| --- | --- | --- |
| 1 | C1-O2-C3-C4 0°; C7-C8-C9-C10 -55°; C9-N11-C12-C13 155°; C13-C14-N15-H38 49°; C16-C17-C18-C19 178° | 0.0 |
| 2 | C1-O2-C3-C4 0°; C7-C8-C9-C10 -58°; C9-N11-C12-C13 120°; C13-C14-N15-H38 -174°; C16-C17-C18-C19 66° | 4.5 |
| 3 | C1-O2-C3-C4 0°; C7-C8-C9-C10 -139°; C9-N11-C12-C13 138°; C13-C14-N15-H38 65°; C16-C17-C18-C19 78° | 5.4 |
| 4 | C1-O2-C3-C4 0°; C7-C8-C9-C10 59°; C9-N11-C12-C13 126°; C13-C14-N15-H38 -62°; C16-C17-C18-C19 77° | 6.3 |
| 5 | C1-O2-C3-C4 -1°; C7-C8-C9-C10 -139°; C9-N11-C12-C13 101°; C13-C14-N15-H38 -173°; C16-C17-C18-C19 68° | 7.0 |

**COc1cccc2c1[C@H](B(O)O)[C@H]2Cl**

| conformer | shape | ΔE (kJ/mol) |
| --- | --- | --- |
| 1 | C1-O2-C3-C4 0°; C8-C9-B10-O11 -139°; C9-B10-O11-H22 -179°; C9-B10-O12-H23 -4° | 0.0 |
| 2 | C1-O2-C3-C4 1°; C8-C9-B10-O11 -146°; C9-B10-O11-H22 -1°; C9-B10-O12-H23 -1° | 8.8 |
| 3 | C1-O2-C3-C4 177°; C8-C9-B10-O11 -18°; C9-B10-O11-H22 3°; C9-B10-O12-H23 -2° | 18.1 |
| 4 | C1-O2-C3-C4 1°; C8-C9-B10-O11 -71°; C9-B10-O11-H22 178°; C9-B10-O12-H23 -177° | 25.6 |

**COc1cccc2c1CCO[C@H](C=O)N2CCO**

| conformer | shape | ΔE (kJ/mol) |
| --- | --- | --- |
| 1 | C1-O2-C3-C4 0°; O11-C12-C13-O14 179°; C12-N15-C16-C17 -79°; N15-C16-C17-O18 58°; C16-C17-O18-H35 -79°; hydrogen bond O18-H···O14 1.99 Å | 0.0 |
| 2 | C1-O2-C3-C4 1°; O11-C12-C13-O14 -173°; C12-N15-C16-C17 -48°; N15-C16-C17-O18 -53°; C16-C17-O18-H35 72°; hydrogen bond O18-H···O11 2.10 Å | 1.8 |
| 3 | C1-O2-C3-C4 0°; O11-C12-C13-O14 -175°; C12-N15-C16-C17 -79°; N15-C16-C17-O18 52°; C16-C17-O18-H35 -74°; hydrogen bond O18-H···O14 2.00 Å | 5.2 |
| 4 | C1-O2-C3-C4 1°; O11-C12-C13-O14 -166°; C12-N15-C16-C17 149°; N15-C16-C17-O18 -58°; C16-C17-O18-H35 43° | 5.8 |

**COc1cccc2c1NC[C@H](NC(=O)Nc1cccnc1)CC2**

| conformer | shape | ΔE (kJ/mol) |
| --- | --- | --- |
| 1 | C1-O2-C3-C4 -3°; C10-C11-N12-C13 -80°; C11-N12-C13-O14 -156°; N12-C13-N15-C16 179°; C13-N15-C16-C17 3° | 0.0 |
| 2 | C1-O2-C3-C4 1°; C10-C11-N12-C13 74°; C11-N12-C13-O14 11°; N12-C13-N15-C16 -176°; C13-N15-C16-C17 -18° | 3.8 |
| 3 | C1-O2-C3-C4 2°; C10-C11-N12-C13 81°; C11-N12-C13-O14 -8°; N12-C13-N15-C16 177°; C13-N15-C16-C17 7° | 5.4 |
| 4 | C1-O2-C3-C4 3°; C10-C11-N12-C13 155°; C11-N12-C13-O14 -12°; N12-C13-N15-C16 177°; C13-N15-C16-C17 7° | 6.7 |
| 5 | C1-O2-C3-C4 2°; C10-C11-N12-C13 74°; C11-N12-C13-O14 12°; N12-C13-N15-C16 -176°; C13-N15-C16-C17 160° | 9.4 |